# Calculated conformers (gas phase, atoms numbered as in the SMILES, hydrogens last, from a machine-learned potential, ±0.4 kJ/mol)

## ONc1cncc(C(F)(F)F)n1

conformer	shape	ΔE (kJ/mol)
1	H13-O1-N2-C3 126°; O1-N2-C3-C4 -31°; C6-C7-C8-F9 120°	0.0
2	H13-O1-N2-C3 9°; O1-N2-C3-C4 169°; C6-C7-C8-F9 120°; hydrogen bond O1-H···N12 1.95 Å	7.6

## ONc1cncc([C@@H](O)[C@@H]2CCCC[C@@H]2Cl)c1

conformer	shape	ΔE (kJ/mol)
1	H18-O1-N2-C3 123°; O1-N2-C3-C4 -26°; C6-C7-C8-O9 -47°; C7-C8-O9-H23 -55°; C7-C8-C10-C11 178°; C8 on C10 equatorial; Cl16 on C15 axial	0.0
2	H18-O1-N2-C3 -124°; O1-N2-C3-C4 -153°; C6-C7-C8-O9 -46°; C7-C8-O9-H23 -55°; C7-C8-C10-C11 180°; C8 on C10 equatorial; Cl16 on C15 axial	0.1
3	H18-O1-N2-C3 123°; O1-N2-C3-C4 -26°; C6-C7-C8-O9 132°; C7-C8-O9-H23 -59°; C7-C8-C10-C11 -180°; C8 on C10 equatorial; Cl16 on C15 axial	0.8
4	H18-O1-N2-C3 -123°; O1-N2-C3-C4 28°; C6-C7-C8-O9 135°; C7-C8-O9-H23 -60°; C7-C8-C10-C11 -180°; C8 on C10 equatorial; Cl16 on C15 axial	1.0
5	H18-O1-N2-C3 -126°; O1-N2-C3-C4 -154°; C6-C7-C8-O9 -21°; C7-C8-O9-H23 176°; C7-C8-C10-C11 -74°; C8 on C10 equatorial; Cl16 on C15 axial	4.9

## ONc1cncc([C@@H](O)[C@H]2CCCC[C@@H]2Cl)c1

conformer	shape	ΔE (kJ/mol)
1	H18-O1-N2-C3 123°; O1-N2-C3-C4 -30°; C6-C7-C8-O9 149°; C7-C8-O9-H23 -65°; C7-C8-C10-C11 -61°; C8 on C10 equatorial; Cl16 on C15 equatorial	0.0
2	H18-O1-N2-C3 123°; O1-N2-C3-C4 -30°; C6-C7-C8-O9 152°; C7-C8-O9-H23 -172°; C7-C8-C10-C11 -58°; C8 on C10 equatorial; Cl16 on C15 equatorial	3.1
3	H18-O1-N2-C3 121°; O1-N2-C3-C4 153°; C6-C7-C8-O9 137°; C7-C8-O9-H23 178°; C7-C8-C10-C11 37°; C8 on C10 equatorial; Cl16 on C15 equatorial	5.2
4	H18-O1-N2-C3 123°; O1-N2-C3-C4 -28°; C6-C7-C8-O9 140°; C7-C8-O9-H23 178°; C7-C8-C10-C11 37°; C8 on C10 equatorial; Cl16 on C15 equatorial	6.6
5	H18-O1-N2-C3 121°; O1-N2-C3-C4 -29°; C6-C7-C8-O9 -49°; C7-C8-O9-H23 176°; C7-C8-C10-C11 39°; C8 on C10 equatorial; Cl16 on C15 equatorial	11.5

## ONc1cncc([C@@H](O)[C@H]2CCCC[C@H]2Cl)c1

conformer	shape	ΔE (kJ/mol)
1	H18-O1-N2-C3 123°; O1-N2-C3-C4 -28°; C6-C7-C8-O9 134°; C7-C8-O9-H23 -63°; C7-C8-C10-C11 58°; C8 on C10 equatorial; Cl16 on C15 axial	0.0
2	H18-O1-N2-C3 -122°; O1-N2-C3-C4 30°; C6-C7-C8-O9 135°; C7-C8-O9-H23 -62°; C7-C8-C10-C11 57°; C8 on C10 equatorial; Cl16 on C15 axial	0.1
3	H18-O1-N2-C3 -123°; O1-N2-C3-C4 -156°; C6-C7-C8-O9 134°; C7-C8-O9-H23 -158°; C7-C8-C10-C11 70°; C8 on C10 equatorial; Cl16 on C15 axial	1.7
4	H18-O1-N2-C3 123°; O1-N2-C3-C4 -28°; C6-C7-C8-O9 -48°; C7-C8-O9-H23 -57°; C7-C8-C10-C11 56°; C8 on C10 equatorial; Cl16 on C15 axial	2.2
5	H18-O1-N2-C3 -122°; O1-N2-C3-C4 26°; C6-C7-C8-O9 -48°; C7-C8-O9-H23 -160°; C7-C8-C10-C11 69°; C8 on C10 equatorial; Cl16 on C15 axial	5.4

## ONc1cncc(OC[C@@H]2CCCOC[C@@H]3CCC[C@@H]32)n1

conformer	shape	ΔE (kJ/mol)
1	H22-O1-N2-C3 122°; O1-N2-C3-C4 -28°; C6-C7-O8-C9 -176°; C7-O8-C9-C10 79°; O8-C9-C10-C11 -175°	0.0
2	H22-O1-N2-C3 123°; O1-N2-C3-C4 -29°; C6-C7-O8-C9 179°; C7-O8-C9-C10 176°; O8-C9-C10-C11 -64°	0.1
3	H22-O1-N2-C3 122°; O1-N2-C3-C4 -28°; C6-C7-O8-C9 -179°; C7-O8-C9-C10 174°; O8-C9-C10-C11 -61°	0.4
4	H22-O1-N2-C3 123°; O1-N2-C3-C4 -28°; C6-C7-O8-C9 179°; C7-O8-C9-C10 -177°; O8-C9-C10-C11 63°	2.3
5	H22-O1-N2-C3 122°; O1-N2-C3-C4 -29°; C6-C7-O8-C9 -179°; C7-O8-C9-C10 -179°; O8-C9-C10-C11 -55°	6.6

## ONc1cnccn1

conformer	shape	ΔE (kJ/mol)
1	H9-O1-N2-C3 124°; O1-N2-C3-C4 -33°	0.0
2	H9-O1-N2-C3 9°; O1-N2-C3-C4 168°; hydrogen bond O1-H···N8 1.93 Å	6.1
3	H9-O1-N2-C3 60°; O1-N2-C3-C4 30°	12.0